Calculated torsional energies (gas phase, the rest relaxed at each angle, atoms numbered as in the SMILES, hydrogens last, ±0.004 eV)

O=C[C@@H]1CCOC1=O:

O1-C2-C3-C4 angle (degrees): relative energy (eV)
- 0: 0.004
- 30: 0.064
- 60: 0.131
- 90: 0.179
- 120: 0.227
- 150: 0.254
- 180: 0.193
- 210: 0.111
- 240: 0.071
- 270: 0.077
- 300: 0.073
- 330: 0.018

C1=C(c2ccncc2)CC1:

C1-C2-C3-C4 angle (degrees): relative energy (eV)
- 0: 0.000
- 30: 0.034
- 60: 0.123
- 90: 0.183
- 120: 0.123
- 150: 0.034
- 180: 0.000
- 210: 0.034
- 240: 0.123
- 270: 0.183
- 300: 0.123
- 330: 0.034

C[C@@H](Br)CO:

C1-C2-C4-O5 angle (degrees): relative energy (eV)
- 0: 0.328
- 30: 0.189
- 60: 0.069
- 90: 0.161
- 120: 0.241
- 150: 0.091
- 180: 0.000
- 210: 0.156
- 240: 0.340
- 270: 0.255
- 300: 0.144
- 330: 0.225

C#CCC=C=C:

C2-C3-C4-C5 angle (degrees): relative energy (eV)
- 0: 0.008
- 30: 0.043
- 60: 0.087
- 90: 0.042
- 120: 0.000
- 150: 0.025
- 180: 0.063
- 210: 0.025
- 240: 0.000
- 270: 0.042
- 300: 0.087
- 330: 0.043

FCCc1cccs1:

- 0: 0.030
- 30: 0.016
- 60: 0.005
- 90: 0.000
- 120: 0.000
- 150: 0.030
- 180: 0.074
- 210: 0.030
- 240: 0.000
- 270: 0.000
- 300: 0.005
- 330: 0.016